**Heats of reaction, calculated (gas phase, 298.15 K, machine-learned potential, ±3 kJ/mol)**

reaction,heat of reaction (kJ/mol),Gibbs energy of reaction (kJ/mol)
C=Cc1csc(CN)n1 + [H][H] ⇌ CCc1csc(CN)n1,-117,-82
C=Cc1csc(CN)n1 + Br ⇌ NCc1nc(CCBr)cs1,-62,-17
C=Cc1csc(CN)n1 + Cl ⇌ NCc1nc(CCCl)cs1,-53,-9
C=Cc1csc(CN)n1 + O ⇌ NCc1nc(CCO)cs1,-35,13
C=Cc1csc(CN)n1 + C=CC=C ⇌ NCc1nc(C2CC=CCC2)cs1,-158,-96
C=Cc1csc(CN)n1 + BrBr ⇌ NCc1nc(C(Br)CBr)cs1,-110,-62
C=Cc1csc(CN)n1 + C ⇌ C=Cc1csc(C)n1 + CN,17,8
C=Cc1csc(CN)n1 + ClCl ⇌ C=Cc1nc(CN)sc1Cl + Cl,-105,-103
C=Cc1csc(CO)n1 + C ⇌ C=Cc1csc(C)n1 + CO,19,9
C=Cc1csc(CO)n1 + BrBr ⇌ OCc1nc(C(Br)CBr)cs1,-108,-60
C=Cc1csc(CO)n1 + Br ⇌ OCc1nc(CCBr)cs1,-62,-17
C=Cc1csc(CO)n1 + O ⇌ CC(O)c1csc(CO)n1,-38,7
C=Cc1csc(CO)n1 + O[N+](=O)[O-] ⇌ C=Cc1nc(CO)sc1[N+](=O)[O-] + O,-98,-92
C=Cc1csc(CO)n1 + O ⇌ OCCc1csc(CO)n1,-31,16
C=Cc1csc(CO)n1 + [H][H] ⇌ CCc1csc(CO)n1,-118,-83
C=Cc1csc(CO)n1 + Cl ⇌ CC(Cl)c1csc(CO)n1,-57,-12
C=Cc1csc(F)n1 + BrBr ⇌ Fc1nc(C(Br)CBr)cs1,-107,-60
C=Cc1csc(F)n1 + O ⇌ OCCc1csc(F)n1,-33,15
C=Cc1csc(F)n1 + O[N+](=O)[O-] ⇌ C=Cc1nc(F)sc1[N+](=O)[O-] + O,-99,-93
C=Cc1csc(F)n1 + Br ⇌ Fc1nc(CCBr)cs1,-62,-17
C=Cc1csc(F)n1 + Cl ⇌ Fc1nc(CCCl)cs1,-53,-9
C=Cc1csc(F)n1 + Cl ⇌ CC(Cl)c1csc(F)n1,-56,-12
C=Cc1csc(F)n1 + O ⇌ CC(O)c1csc(F)n1,-39,7
C=Cc1csc(F)n1 + [H][H] ⇌ CCc1csc(F)n1,-117,-83
C=Cc1csc(N)n1 + O ⇌ Nc1nc(CCO)cs1,-35,12
C=Cc1csc(N)n1 + C=CC=C ⇌ Nc1nc(C2CC=CCC2)cs1,-156,-96
C=Cc1csc(N)n1 + [H][H] ⇌ CCc1csc(N)n1,-116,-81
C=Cc1csc(N)n1 + BrBr ⇌ Nc1nc(C(Br)CBr)cs1,-110,-63
C=Cc1csc(N)n1 + C ⇌ C=C + Cc1csc(N)n1,31,26
C=Cc1csc(N)n1 + Cl ⇌ Nc1nc(CCCl)cs1,-53,-9
C=Cc1csc(N)n1 + Cl ⇌ CC(Cl)c1csc(N)n1,-57,-13
C=Cc1csc(N)n1 + Br ⇌ Nc1nc(CCBr)cs1,-62,-18
C=Cc1csc(OC)n1 + C ⇌ C=C + COc1nc(C)cs1,31,26
C=Cc1csc(OC)n1 + BrBr ⇌ COc1nc(C(Br)CBr)cs1,-110,-62
C=Cc1csc(OC)n1 + C=CC=C ⇌ COc1nc(C2CC=CCC2)cs1,-156,-95
C=Cc1csc(OC)n1 + Br ⇌ COc1nc(C(C)Br)cs1,-65,-20
C=Cc1csc(OC)n1 + Cl ⇌ COc1nc(CCCl)cs1,-51,-9
C=Cc1csc(OC)n1 + ClCl ⇌ C=Cc1csc(OCCl)n1 + Cl,-118,-116
C=Cc1csc(OC)n1 + ClCl ⇌ C=Cc1nc(OC)sc1Cl + Cl,-105,-103
C=Cc1csc(OC)n1 + Br ⇌ COc1nc(CCBr)cs1,-61,-16
C=Cc1nc(C=O)cs1 + NO ⇌ C=Cc1nc(C=NO)cs1 + O,-54,-49
C=Cc1nc(C=O)cs1 + C ⇌ C=Cc1nc(C)cs1 + C=O,43,36
C=Cc1nc(C=O)cs1 + ClCl ⇌ C=Cc1nc(C=O)c(Cl)s1 + Cl,-95,-93
C=Cc1nc(C=O)cs1 + [H][H] ⇌ C=Cc1nc(CO)cs1,-68,-33
C=Cc1nc(C=O)cs1 + CO ⇌ C=Cc1nc(C(O)OC)cs1,-40,13
C=Cc1nc(C=O)cs1 + C#N ⇌ C=Cc1nc(C(O)C#N)cs1,-44,2
C=Cc1nc(C=O)cs1 + O[N+](=O)[O-] ⇌ C=Cc1nc(C=O)c([N+](=O)[O-])s1 + O,-74,-70
C=Cc1nc(C=O)cs1 + Br ⇌ CC(Br)c1nc(C=O)cs1,-62,-17